**Tautomers (computed, gas phase, 298.15 K, ±0.016 eV)**

tautomer A: tautomer B; ΔH (A to B) (eV); ΔG (A to B) (eV)
CN(CN)C(O)=CF: CN(CN)C(=O)CF; -1.047; -1.061
CN(CN)C(O)=CO: CN(CN)C(=O)CO; -1.018; -1.068
CN(CN)C(O)C=O: CN(CN)C(=O)CO; -0.787; -0.809